Calculated effects of one substituent (gas phase, 298.15 K, machine-learned potential, ±0.6 kcal/mol):

**Addition of hydrogen cyanide to the carbonyl group with C#N**

substituent	molecule	product	reaction enthalpy (kcal/mol)
aminomethyl	NCCC(=O)Cc1ccccc1	N#CC(O)(CCN)Cc1ccccc1	-14.7
acetamido	CC(=O)NCC(=O)Cc1ccccc1	CC(=O)NCC(O)(C#N)Cc1ccccc1	-13.9
carbamoyl	NC(=O)CC(=O)Cc1ccccc1	N#CC(O)(CC(N)=O)Cc1ccccc1	-13.6
mercapto	O=C(CS)Cc1ccccc1	N#CC(O)(CS)Cc1ccccc1	-13.6
vinyl	C=CCC(=O)Cc1ccccc1	C=CCC(O)(C#N)Cc1ccccc1	-13.2
dimethylamino	CN(C)CC(=O)Cc1ccccc1	CN(C)CC(O)(C#N)Cc1ccccc1	-13.2
nitro	O=C(Cc1ccccc1)C[N+](=O)[O-]	N#CC(O)(Cc1ccccc1)C[N+](=O)[O-]	-12.9
fluoro	O=C(CF)Cc1ccccc1	N#CC(O)(CF)Cc1ccccc1	-12.9
methyl	CCC(=O)Cc1ccccc1	CCC(O)(C#N)Cc1ccccc1	-12.6
hydroxy	O=C(CO)Cc1ccccc1	N#CC(O)(CO)Cc1ccccc1	-12.3
isopropyl	CC(C)CC(=O)Cc1ccccc1	CC(C)CC(O)(C#N)Cc1ccccc1	-10.8
benzyl	O=C(CCc1ccccc1)Cc1ccccc1	N#CC(O)(CCc1ccccc1)Cc1ccccc1	-10.7

**Hydration of the carbonyl group with O**

substituent	molecule	product	reaction enthalpy (kcal/mol)
carboxy	CC(C)(C)C(CC=O)CC(=O)O	CC(C)(C)C(CC(=O)O)CC(O)O	-9.2
formyl	CC(C)(C)C(CC=O)CC=O	CC(C)(C)C(CC=O)CC(O)O	-8.6
chloromethyl	CC(C)(C)C(CC=O)CCCl	CC(C)(C)C(CCCl)CC(O)O	-6.5
allyl	C=CCCC(CC=O)C(C)(C)C	C=CCCC(CC(O)O)C(C)(C)C	-6.3
propynyl	CC#CCC(CC=O)C(C)(C)C	CC#CCC(CC(O)O)C(C)(C)C	-6.2
H	CC(CC=O)C(C)(C)C	CC(CC(O)O)C(C)(C)C	-6.0

**Proton affinity**

substituent	molecule	product	proton affinity (kcal/mol)
carboxy	COC(=O)CC(OC)(OC)C(=O)O	COC(=O)CC(OC)([OH+]C)C(=O)O	203.0
H	COC(=O)CC(OC)OC	COC(=O)CC(OC)[OH+]C	210.3
silyl	COC(=O)CC([SiH3])(OC)OC	COC(=O)CC([SiH3])(OC)[OH+]C	212.1
methyl	COC(=O)CC(C)(OC)OC	COC(=O)CC(C)(OC)[OH+]C	213.7
methoxymethyl	COCC(CC(=O)OC)(OC)OC	COCC(CC(=O)OC)(OC)[OH+]C	214.9
2-hydroxyethyl	COC(=O)CC(CCO)(OC)OC	COC(=O)CC(CCO)(OC)[OH+]C	216.3